Reaction enthalpies from bond strengths (computed, isolated molecules, 298.15 K, bond dissociation enthalpies in kJ/mol, machine-learned potential, ±2 kJ/mol):

Nc1cc([N+](=O)[O-])c(N)o1 + bromine (BrBr) -> NBr + Nc1cc([N+](=O)[O-])c(Br)o1; broken N-C in Nc1cc([N+](=O)[O-])c(N)o1 503.1, Br-Br in bromine (BrBr) 192.5; formed N-Br in NBr 217.8, C-Br in Nc1cc([N+](=O)[O-])c(Br)o1 361.7; ΔH 695.6 - 579.5 = 116.1 kJ/mol

O=C(O)c1cc([N+](=O)[O-])oc1Cl + hydrogen chloride (Cl) -> chlorine (ClCl) + O=C(O)c1coc([N+](=O)[O-])c1; broken Cl-C in O=C(O)c1cc([N+](=O)[O-])oc1Cl 422.0, Cl-H in hydrogen chloride (Cl) 431.1; formed Cl-Cl in chlorine (ClCl) 242.0, C-H in O=C(O)c1coc([N+](=O)[O-])c1 510.1; ΔH 853.1 - 752.1 = 101.0 kJ/mol